Conformers, computed (gas phase, atoms numbered as in the SMILES, hydrogens last, from a machine-learned potential, ±0.4 kJ/mol):

CC(C)[C@H]1CC[C@H](C(F)F)NCc2ncnnc21

conformer,shape,relative energy (kJ/mol)
1,C1-C2-C4-C5 55°; C6-C7-C8-F9 59°,0.0
2,C1-C2-C4-C5 176°; C6-C7-C8-F9 64°,1.3
3,C1-C2-C4-C5 -52°; C6-C7-C8-F9 64°,5.5
4,C1-C2-C4-C5 55°; C6-C7-C8-F9 175°,6.1
5,C1-C2-C4-C5 177°; C6-C7-C8-F9 -177°,8.5

CC(C)[C@H]1CC[C@@H](C(F)F)NCc2ncnnc21

conformer,shape,relative energy (kJ/mol)
1,C1-C2-C4-C5 176°; C6-C7-C8-F9 -62°,0.0
2,C1-C2-C4-C5 176°; C6-C7-C8-F9 54°,5.2
3,C1-C2-C4-C5 83°; C6-C7-C8-F9 -63°,6.2
4,C1-C2-C4-C5 -64°; C6-C7-C8-F9 63°,13.4
5,C1-C2-C4-C5 54°; C6-C7-C8-F9 65°,14.5

C=C(C)/C=C(\O)C[C@H]1CO1

conformer,shape,relative energy (kJ/mol)
1,C1-C2-C4-C5 -180°; C4-C5-O6-H17 -160°; C4-C5-C7-C8 125°; C5-C7-C8-C9 -22°; hydrogen bond O6-H···O10 1.88 Å,0.0
2,C1-C2-C4-C5 178°; C4-C5-O6-H17 169°; C4-C5-C7-C8 -123°; C5-C7-C8-C9 -135°; hydrogen bond O6-H···O10 1.97 Å,2.4
3,C1-C2-C4-C5 -44°; C4-C5-O6-H17 -4°; C4-C5-C7-C8 107°; C5-C7-C8-C9 -148°,6.2
4,C1-C2-C4-C5 -44°; C4-C5-O6-H17 -3°; C4-C5-C7-C8 -119°; C5-C7-C8-C9 93°,6.6
5,C1-C2-C4-C5 -45°; C4-C5-O6-H17 -3°; C4-C5-C7-C8 -9°; C5-C7-C8-C9 93°,8.5

CC(C)(C)CC(=O)Nc1cccc(C(F)(F)F)c1

conformer,shape,relative energy (kJ/mol)
1,C1-C2-C5-C6 -179°; C2-C5-C6-O7 -81°; C5-C6-N8-C9 -175°; C6-N8-C9-C10 -10°; C12-C13-C14-F15 -92°,0.0
2,C1-C2-C5-C6 65°; C2-C5-C6-O7 -78°; C5-C6-N8-C9 -175°; C6-N8-C9-C10 175°; C12-C13-C14-F15 11°,1.1
3,C1-C2-C5-C6 -177°; C2-C5-C6-O7 -78°; C5-C6-N8-C9 -177°; C6-N8-C9-C10 176°; C12-C13-C14-F15 135°,1.1
4,C1-C2-C5-C6 62°; C2-C5-C6-O7 -1°; C5-C6-N8-C9 179°; C6-N8-C9-C10 1°; C12-C13-C14-F15 -28°,3.9

N/C=C/CC=O

conformer,shape,relative energy (kJ/mol)
1,H7-N1-C2-C3 147°; C2-C3-C4-C5 -109°; C3-C4-C5-O6 -117°,0.0
2,H7-N1-C2-C3 19°; C2-C3-C4-C5 111°; C3-C4-C5-O6 -128°,2.5
3,H7-N1-C2-C3 146°; C2-C3-C4-C5 -127°; C3-C4-C5-O6 -5°,2.8
4,H7-N1-C2-C3 -150°; C2-C3-C4-C5 -35°; C3-C4-C5-O6 118°,4.8
5,H7-N1-C2-C3 -149°; C2-C3-C4-C5 -14°; C3-C4-C5-O6 0°,7.7